Proton affinities, calculated (isolated molecules, 298.15 K, from a machine-learned potential, ±1.9 kJ/mol):

C=CCC=CN(C)CO

| ion formed | atom | proton affinity (kJ/mol) |
| --- | --- | --- |
| C=CCC=C[NH+](C)CO | N | 930.6 |

CSCC(Br)C1CC1

| ion formed | atom | proton affinity (kJ/mol) |
| --- | --- | --- |
| C[SH+]CC(Br)C1CC1 | S | 846.1 |

O=C(O)CC(=O)[SiH3]

| ion formed | atom | proton affinity (kJ/mol) |
| --- | --- | --- |
| O=C([SiH3])CC(O)=[OH+] | O | 841.6 |
| O=C(O)CC(=[OH+])[SiH3] | O | 841.2 |